# Computed bond lengths and angles (isolated molecules, atoms numbered as in the SMILES, hydrogens last)

## CCc1cnc(C(F)(F)F)cn1

bond	length (Å)
C1-C2	1.528
C2-C3	1.498
C3:C4	1.400
C4:N5	1.326
N5:C6	1.332
C6-C7	1.507
C7-F8	1.332
C7-F9	1.338
C7-F10	1.333
C6:C11	1.386
C11:N12	1.335
N12:C3	1.334

angle	value (degrees)
C1-C2-C3	111.0
C2-C3-C4	121.7
C2-C3-N12	117.6
C4-C3-N12	120.7
C3-C4-N5	122.6
C4-N5-C6	115.8
N5-C6-C7	115.4
N5-C6-C11	122.5
C7-C6-C11	122.1
C6-C7-F8	111.4
C6-C7-F9	111.1
C6-C7-F10	111.4
F8-C7-F9	107.6
F8-C7-F10	107.6

## C/C(Br)=C\[C@@H]1CO1

bond	length (Å)
C1-C2	1.491
C2-Br3	1.907
C2=C4	1.332
C4-C5	1.483
C5-C6	1.466
C6-O7	1.429
O7-C5	1.425

angle	value (degrees)
C1-C2-Br3	113.2
C1-C2-C4	129.6
Br3-C2-C4	117.3
C2-C4-C5	126.4
C4-C5-C6	121.3
C4-C5-O7	119.5
C6-C5-O7	59.2
C5-C6-O7	58.9
C6-O7-C5	61.8

## O=S(=O)(/C=C/C1(O)CCC1)[C@@H]1C[C@@H]2COCS[C@H]2C1

bond	length (Å)
O1=S2	1.435
S2=O3	1.438
S2-C4	1.750
C4=C5	1.331
C5-C6	1.494
C6-O7	1.405
C6-C8	1.553
C8-C9	1.544
C9-C10	1.544
S2-C11	1.782
C11-C12	1.554
C12-C13	1.528
C13-C14	1.514
C14-O15	1.422
O15-C16	1.400
C16-S17	1.820
S17-C18	1.800
C18-C19	1.520
C10-C6	1.545
C19-C11	1.544
C18-C13	1.523

angle	value (degrees)
O1-S2-O3	119.8
O1-S2-C4	107.8
O1-S2-C11	107.5
O3-S2-C4	108.6
O3-S2-C11	108.0
C4-S2-C11	104.0
S2-C4-C5	120.1
C4-C5-C6	124.4
C5-C6-O7	113.0
C5-C6-C8	111.1
C5-C6-C10	111.4
O7-C6-C8	117.9
O7-C6-C10	113.0
C8-C6-C10	88.0